Heats of reaction (calculated, isolated molecules, 298.15 K, from a machine-learned potential, ±0.8 kcal/mol):

reaction	heat of reaction (kcal/mol)
C#Cc1cnc(C#Cc2ccc(F)cc2S(=O)(=O)CCl)c(F)n1 + hydrogen chloride, Cl ⇌ C#Cc1cnc(C#Cc2ccc(F)cc2S(C)(=O)=O)c(F)n1 + chlorine, ClCl	23.2
C#Cc1cnc(C=Cc2ccc(F)cc2S(C)(=O)=O)c(F)n1 ⇌ C#Cc1cnc(C#Cc2ccc(F)cc2S(C)(=O)=O)c(F)n1 + hydrogen, [H][H]	44.1
CC(=O)OC1CC(N)CCC1=O + 2 water, O ⇌ CC(=O)OC1CC([N+](=O)[O-])CCC1=O + 3 hydrogen, [H][H]	105.1
acetic acid, CC(=O)O + O=C1CCC([N+](=O)[O-])CC1O ⇌ CC(=O)OC1CC([N+](=O)[O-])CCC1=O + water, O	-0.6
CC=Cc1ccnc(C)n1 ⇌ CC#Cc1ccnc(C)n1 + hydrogen, [H][H]	42.8
CC#Cc1nc(C)ncc1Cl + hydrogen chloride, Cl ⇌ CC#Cc1ccnc(C)n1 + chlorine, ClCl	27.3
CP(C)C(Br)C(Br)C(O)C(C)(C)C ⇌ CP(C)C=CC(O)C(C)(C)C + bromine, BrBr	23.5
CP(C)C1CC=CCC1C(O)C(C)(C)C ⇌ CP(C)C=CC(O)C(C)(C)C + 1,3-butadiene, C=CC=C	34.3
CC(=O)OCC(=O)C(Cl)N(C)C + hydrogen chloride, Cl ⇌ CC(=O)OCC(=O)CN(C)C + chlorine, ClCl	30.8
CC(=O)OCC(O)(C#N)CN(C)C ⇌ CC(=O)OCC(=O)CN(C)C + hydrogen cyanide, C#N	11.7
C#Cc1ccc(C(Cl)c2ccccc2)o1 + hydrogen chloride, Cl ⇌ C#Cc1ccc(Cc2ccccc2)o1 + chlorine, ClCl	26.4
C#Cc1oc(Cc2ccccc2)cc1Cl + hydrogen chloride, Cl ⇌ C#Cc1ccc(Cc2ccccc2)o1 + chlorine, ClCl	26.4